## Conformers of CO/C(CC(F)(F)F)=N/Cc1cccs1, computed (gas phase, atoms numbered as in the SMILES, hydrogens last, from a machine-learned potential, ±0.4 kJ/mol)

conformer  shape                                                                                          energy above the lowest (kJ/mol)
1          C1-O2-C3-C4 179°; O2-C3-C4-C5 -86°; C3-C4-C5-F6 -60°; C3-N9-C10-C11 79°; N9-C10-C11-C12 -142°  0.00
2          C1-O2-C3-C4 179°; O2-C3-C4-C5 -90°; C3-C4-C5-F6 59°; C3-N9-C10-C11 108°; N9-C10-C11-C12 -144°  0.95
3          C1-O2-C3-C4 178°; O2-C3-C4-C5 -87°; C3-C4-C5-F6 58°; C3-N9-C10-C11 101°; N9-C10-C11-C12 85°    3.26
4          C1-O2-C3-C4 178°; O2-C3-C4-C5 -85°; C3-C4-C5-F6 -60°; C3-N9-C10-C11 179°; N9-C10-C11-C12 2°    5.45